Geometry and vibrations, computed (gas phase, Å, at the energy minimum)

**O=C1NC(=O)[C@@H](C(F)(F)F)[C@@H]1Br, C5H3BrF3NO2**

15
O=C1NC(=O)[C@@H](C(F)(F)F)[C@@H]1Br
H 2.5850 0.0365 -0.9252
O 1.8772 -0.8118 1.4592
F -2.1950 0.7500 1.3404
N 1.6080 -0.0732 -0.7034
F -0.5185 0.5074 2.6691
F -0.3792 1.8596 0.9943
C -0.8623 0.6772 1.4014
H -0.7544 -1.3776 0.9089
C 1.1769 -0.4899 0.5409
O 0.7530 0.6156 -2.7283
C -0.3538 -0.4460 0.5184
H -1.4625 0.5669 -1.1052
C 0.6037 0.1856 -1.6198
C -0.7098 -0.1971 -0.9466
Br -1.3682 -1.8033 -1.8040

Harmonic vibrations (cm^-1): 26, 57, 121, 123, 144, 174, 226, 309, 335, 414, 519, 537, 557, 596, 625, 653, 663, 692, 752, 814, 892, 905, 957, 1074, 1154, 1189, 1203, 1240, 1262, 1278, 1296, 1358, 1377, 1382, 1821, 1862, 3132, 3156, 3620
Zero-point energy: 230 kJ/mol
Entropy at 298.15 K (vibrations below 60 cm^-1 counted as 60): 437.6 J/(mol K)
Rotational constants (GHz): 0.968, 0.509, 0.433

**O=C1NC(=O)[C@H](Br)[C@@H]1C(F)(F)F, C5H3BrF3NO2**

15
O=C1NC(=O)[C@H](Br)[C@@H]1C(F)(F)F
F -0.5583 -1.1899 2.5310
H -0.3450 -1.3010 -1.6457
C 0.8856 0.7242 0.6895
F -1.9014 -1.7051 0.9290
N 1.3238 1.1976 -0.5349
H 0.7039 -1.3667 0.4726
F -1.7950 0.3278 1.6442
C -1.0751 -0.7560 1.3822
C 0.7756 0.5617 -1.6356
C 0.0339 -0.5078 0.3786
O 1.1753 1.1687 1.7636
Br -1.9920 0.5340 -1.4750
C -0.3132 -0.3651 -1.1023
O 1.0912 0.7293 -2.7799
H 1.9907 1.9484 -0.6172

Harmonic vibrations (cm^-1): 42, 78, 116, 137, 154, 168, 232, 305, 342, 417, 493, 531, 563, 574, 642, 649, 667, 695, 754, 766, 883, 903, 969, 1083, 1158, 1189, 1205, 1216, 1247, 1305, 1315, 1356, 1374, 1405, 1822, 1863, 3059, 3168, 3623
Zero-point energy: 230 kJ/mol
Entropy at 298.15 K (vibrations below 60 cm^-1 counted as 60): 433.7 J/(mol K)
Rotational constants (GHz): 0.913, 0.663, 0.455

**O=C1NC(=O)[C@@H](C(F)(F)F)[C@@H]1[C@H]1CO1, C7H6F3NO3**

20
O=C1NC(=O)[C@@H](C(F)(F)F)[C@@H]1[C@H]1CO1
C -0.2440 -0.0726 -1.0759
H 2.5028 1.6135 2.2987
O -0.6809 -2.2886 -2.0256
C -0.2186 0.3477 0.4034
C 1.0662 1.0566 0.7426
H -0.7720 -2.9185 0.5193
O -0.4516 -1.0966 2.3659
H 1.1826 2.0088 0.2351
C -1.2615 0.6970 -1.8835
C 1.8421 0.8282 1.9572
H -1.0620 0.9977 0.6439
F -2.5050 0.4657 -1.4437
C -0.4231 -0.9528 1.1715
C -0.5422 -1.5715 -1.0740
F -1.2196 0.3953 -3.1731
N -0.6070 -1.9623 0.2482
O 2.2293 0.2318 0.7058
H 0.7276 0.0717 -1.5488
H 1.4773 0.1338 2.6988
F -1.0406 2.0150 -1.7658

Harmonic vibrations (cm^-1): 23, 58, 68, 127, 132, 140, 212, 216, 313, 334, 390, 406, 494, 528, 542, 572, 628, 642, 667, 677, 729, 759, 802, 882, 895, 935, 960, 971, 1084, 1105, 1119, 1154, 1177, 1185, 1209, 1224, 1262, 1278, 1288, 1292, 1348, 1372, 1388, 1402, 1441, 1536, 1809, 1854, 3076, 3095, 3130, 3136, 3243, 3622
Zero-point energy: 358 kJ/mol
Entropy at 298.15 K (vibrations below 60 cm^-1 counted as 60): 458.2 J/(mol K)
Rotational constants (GHz): 1.047, 0.570, 0.468